Proton affinities of CN1CCC2(C(=O)C(C(=O)Nc3ncsn3)C(C)(C)C)CCCC12, calculated (gas phase, 298.15 K, from a machine-learned potential, ±3 kJ/mol)

| ion formed | atom | proton affinity (kJ/mol) |
| --- | --- | --- |
| C[NH+]1CCC2(C(=O)C(C(=O)Nc3ncsn3)C(C)(C)C)CCCC12 | N | 994 |
| CN1CCC2(C(=O)C(C(=O)Nc3nsc[nH+]3)C(C)(C)C)CCCC12 | N | 947 |
| CN1CCC2(C(=O)C(C(=O)Nc3ncs[nH+]3)C(C)(C)C)CCCC12 | N | 940 |
| CN1CCC2(C(=O)C(C(=[OH+])Nc3ncsn3)C(C)(C)C)CCCC12 | O | 935 |
| CN1CCC2(C(=[OH+])C(C(=O)Nc3ncsn3)C(C)(C)C)CCCC12 | O | 916 |